Enthalpies of isomers of C10H15OP (calculated, isolated molecules, 298.15 K, machine-learned potential, ±0.2 kcal/mol)

isomer	ΔH relative to the lowest isomer listed (kcal/mol)
C#CC/C=C/[C@H](OC=C)P(C)C	0.0
C#CC/C=C\[C@H](OC=C)P(C)C	2.8